# Reaction thermochemistry (calculated, isolated molecules, 298.15 K, machine-learned potential, ±0.04 eV)

reaction	heat of reaction (eV)	Gibbs energy of reaction (eV)	log10 K
CC(=O)OC1CC(=O)N(S(C)(=O)=O)C1 + methane (C) ⇌ ethane (CC) + CS(=O)(=O)N1CC(OC=O)CC1=O	0.456	0.441	-7.5
CC(=O)OC1CC(=O)N(S(C)(=O)=O)C1 + chlorine (ClCl) ⇌ CS(=O)(=O)N1CC(OC(=O)CCl)CC1=O + hydrogen chloride (Cl)	-0.965	-0.919	15.5
CC(=O)OC1CC(=O)N(S(C)(=O)=O)C1 + chlorine (ClCl) ⇌ CC(=O)OC1CN(S(C)(=O)=O)C(=O)C1Cl + hydrogen chloride (Cl)	-1.060	-1.033	17.5
CC(=O)OC1CC(=O)N(S(C)(=O)=O)C1 + water (O) ⇌ acetic acid (CC(=O)O) + CS(=O)(=O)N1CC(O)CC1=O	0.150	0.076	-1.3
CC(=O)OC1CC(=O)N(S)C1 + water (O) ⇌ acetic acid (CC(=O)O) + O=C1CC(O)CN1S	0.129	0.073	-1.2
CC(=O)OC1CC(=O)N(S)C1 + methane (C) ⇌ ethane (CC) + O=COC1CC(=O)N(S)C1	0.421	0.417	-7.0
CC(=O)OC1CC(=O)N(S)C1 + chlorine (ClCl) ⇌ CC(=O)OC1(Cl)CC(=O)N(S)C1 + hydrogen chloride (Cl)	-1.241	-1.186	20.0
CC(=O)OC1CC(=O)N(S)C1 + chlorine (ClCl) ⇌ CC(=O)OC1CC(=O)N(S)C1Cl + hydrogen chloride (Cl)	-1.433	-1.390	23.5
CC(=O)OC1CC(=O)N([N+](=O)[O-])C1 + chlorine (ClCl) ⇌ CC(=O)OC1CN([N+](=O)[O-])C(=O)C1Cl + hydrogen chloride (Cl)	-1.063	-1.035	17.5
CC(=O)OC1CC(=O)N([N+](=O)[O-])C1 + methane (C) ⇌ ethane (CC) + O=COC1CC(=O)N([N+](=O)[O-])C1	0.462	0.450	-7.6
CC(=O)OC1CC(=O)N([N+](=O)[O-])C1 + chlorine (ClCl) ⇌ CC(=O)OC1CC(=O)N([N+](=O)[O-])C1Cl + hydrogen chloride (Cl)	-1.236	-1.204	20.4
CC(=O)OC1CC(=O)N([N+](=O)[O-])C1 + water (O) ⇌ acetic acid (CC(=O)O) + O=C1CC(O)CN1[N+](=O)[O-]	0.161	0.093	-1.6
CC(=O)OC1CC(=O)N(c2ccccc2)C1 + chlorine (ClCl) ⇌ CC(=O)OC1CC(=O)N(c2ccccc2Cl)C1 + hydrogen chloride (Cl)	-1.177	-1.145	19.4
CC(=O)OC1CC(=O)N(c2ccccc2)C1 + chlorine (ClCl) ⇌ CC(=O)OC1CN(c2ccccc2)C(=O)C1Cl + hydrogen chloride (Cl)	-1.113	-1.083	18.3
CC(=O)OC1CC(=O)N(c2ccccc2)C1 + water (O) ⇌ acetic acid (CC(=O)O) + O=C1CC(O)CN1c1ccccc1	0.180	0.104	-1.8
CC(=O)OC1CC(=O)N(c2ccccc2)C1 + methane (C) ⇌ ethane (CC) + O=COC1CC(=O)N(c2ccccc2)C1	0.454	0.440	-7.4
CC(=O)OC1CC(=O)N(c2ccccc2)C1 + chlorine (ClCl) ⇌ CC(=O)OC1CC(=O)N(c2ccc(Cl)cc2)C1 + hydrogen chloride (Cl)	-1.267	-1.241	21.0
CC(=O)OC1CC(=O)N(c2ccccc2)C1 + nitric acid (O[N+](=O)[O-]) ⇌ CC(=O)OC1CC(=O)N(c2cccc([N+](=O)[O-])c2)C1 + water (O)	-1.330	-1.257	21.3
CC(=O)OC1CC(=O)N(c2ccccc2)C1 + chlorine (ClCl) ⇌ CC(=O)OC1CC(=O)N(c2ccccc2)C1Cl + hydrogen chloride (Cl)	-1.348	-1.313	22.2
CC(=O)OC1CC(=O)N(c2ccccc2)C1 + nitric acid (O[N+](=O)[O-]) ⇌ CC(=O)OC1CC(=O)N(c2ccccc2[N+](=O)[O-])C1 + water (O)	-1.120	-1.046	17.7